Calculated reaction thermochemistry (isolated molecules, 298.15 K, from a machine-learned potential, ±0.6 kcal/mol):

reaction	type	ΔH (kcal/mol)
CCC(F)(F)F + chlorine, ClCl -> FC(F)(F)CCCl + hydrogen chloride, Cl	chlorination of a saturated carbon	-26.0
CCC(F)(F)F + methane, C -> ethane, CC + CC(F)(F)F	exchange of groups with methane	2.5
CCC(F)(F)F + chlorine, ClCl -> CC(Cl)C(F)(F)F + hydrogen chloride, Cl	chlorination of a saturated carbon	-25.3
CCC(F)(F)F + methane, C -> propane, CCC + fluoroform, FC(F)F	exchange of groups with methane	10.7
CSc1coc(O)n1 + nitric acid, O[N+](=O)[O-] -> CSc1nc(O)oc1[N+](=O)[O-] + water, O	nitration of the aromatic ring with nitric acid	-25.1
CSc1coc(O)n1 + chlorine, ClCl -> CSc1nc(O)oc1Cl + hydrogen chloride, Cl	chlorination of the aromatic ring	-24.8
CSc1coc(O)n1 + hydrogen peroxide, OO -> CS(=O)c1coc(O)n1 + water, O	oxidation of the sulfur atom with hydrogen peroxide	-48.9
CSc1coc(O)n1 + chlorine, ClCl -> Oc1nc(SCCl)co1 + hydrogen chloride, Cl	chlorination of a saturated carbon	-27.0
O=CC(C[N+](=O)[O-])C1CCC1 + methanol, CO -> COC(O)C(C[N+](=O)[O-])C1CCC1	addition of methanol to the carbonyl group	-12.8
O=CC(C[N+](=O)[O-])C1CCC1 + methane, C -> acetaldehyde, CC=O + O=[N+]([O-])CCC1CCC1	exchange of groups with methane	2.4
O=CC(C[N+](=O)[O-])C1CCC1 + chlorine, ClCl -> O=CC(C[N+](=O)[O-])C1CCC1Cl + hydrogen chloride, Cl	chlorination of a saturated carbon	-31.9
O=CC(C[N+](=O)[O-])C1CCC1 + hydrogen, [H][H] -> CCCCC(C=O)C[N+](=O)[O-]	opening of the four-membered ring with hydrogen	-32.9